Conformers of CC(=O)[C@H]1CCCN(CO/C=C/[C@H]2NCOC[C@@H]2NO)[C@@H]1Cl, computed (isolated molecules, atoms numbered as in the SMILES, hydrogens last, from a machine-learned potential, ±0.4 kJ/mol)

{"conformer": "1", "shape": "C1-C2-C4-C5 -169°; C7-N8-C9-O10 167°; N8-C9-O10-C11 -73°; C9-O10-C11-C12 7°; C11-C12-C13-N14 9°", "relative_energy_kj_per_mol": 0.00}
{"conformer": "2", "shape": "C1-C2-C4-C5 104°; C7-N8-C9-O10 62°; N8-C9-O10-C11 88°; C9-O10-C11-C12 -143°; C11-C12-C13-N14 146°; C2 on C4 equatorial; C9 on N8 equatorial; Cl22 on C21 equatorial; C12 on C13 axial; N19 on C18 axial; hydrogen bond O20-H···O16 1.99 Å", "relative_energy_kj_per_mol": 4.87}
{"conformer": "3", "shape": "C1-C2-C4-C5 41°; C7-N8-C9-O10 161°; N8-C9-O10-C11 -60°; C9-O10-C11-C12 150°; C11-C12-C13-N14 11°", "relative_energy_kj_per_mol": 12.07}
{"conformer": "4", "shape": "C1-C2-C4-C5 106°; C7-N8-C9-O10 -157°; N8-C9-O10-C11 58°; C9-O10-C11-C12 -176°; C11-C12-C13-N14 -105°", "relative_energy_kj_per_mol": 13.00}
{"conformer": "5", "shape": "C1-C2-C4-C5 -86°; C7-N8-C9-O10 70°; N8-C9-O10-C11 -106°; C9-O10-C11-C12 4°; C11-C12-C13-N14 12°", "relative_energy_kj_per_mol": 35.26}